Reaction thermochemistry (calculated, isolated molecules, 298.15 K, ±3 kJ/mol):

| reaction | type | reaction enthalpy (kJ/mol) | ΔG (kJ/mol) |
| --- | --- | --- | --- |
| COCC(N)CC1CC1 + [H][H] (hydrogen) ⇌ CCCCC(N)COC | opening of the three-membered ring with hydrogen | -148.2 | -117.4 |
| COCC(N)CC1CC1 + ClCl (chlorine) ⇌ NC(COCCl)CC1CC1 + Cl (hydrogen chloride) | chlorination of a saturated carbon | -136.1 | -133.2 |
| COCC(N)CC1CC1 + C (methane) ⇌ CC1CC1 (methylcyclopropane) + COCC(C)N | exchange of groups with methane | 11.6 | 3.2 |
| COCC(N)CC1CC1 + C (methane) ⇌ CCC1CC1 (ethylcyclopropane) + COCCN | exchange of groups with methane | 25.3 | 15.8 |
| COCC(N)CCCl ⇌ C=CC(N)COC + Cl (hydrogen chloride) | loss of hydrogen chloride | 64.6 | 19.2 |
| COCC(N)CCCl + ClCl (chlorine) ⇌ NC(CCCl)COCCl + Cl (hydrogen chloride) | chlorination of a saturated carbon | -133.7 | -129.2 |
| COCC(N)CCCl + ClCl (chlorine) ⇌ COC(Cl)C(N)CCCl + Cl (hydrogen chloride) | chlorination of a saturated carbon | -141.7 | -137.6 |
| COCC(N)CCCl + O (water) ⇌ COCC(N)CCO + Cl (hydrogen chloride) | exchange of chlorine for hydroxyl | 19.3 | 24.1 |
| COCC(N)CCO + C (methane) ⇌ CCOC + NCCCO | exchange of groups with methane | 24.2 | 14.0 |
| COCC(N)CCO ⇌ C=CC(N)COC + O (water) | loss of water | 45.3 | -4.9 |
| COCC(N)CCO + ClCl (chlorine) ⇌ COCC(N)CC(O)Cl + Cl (hydrogen chloride) | chlorination of a saturated carbon | -148.3 | -146.3 |
| COCC(N)CCO ⇌ COCC(N)CC=O + [H][H] (hydrogen) | loss of hydrogen from the alcohol | 76.8 | 38.0 |
| COCC(N)CP(C)C + C (methane) ⇌ CCOC + CP(C)CCN | exchange of groups with methane | 29.0 | 19.0 |
| COCC(N)CP(C)C + ClCl (chlorine) ⇌ COCC(N)CP(C)CCl + Cl (hydrogen chloride) | chlorination of a saturated carbon | -112.8 | -108.2 |
| COCC(N)CP(C)C + ClCl (chlorine) ⇌ COC(Cl)C(N)CP(C)C + Cl (hydrogen chloride) | chlorination of a saturated carbon | -144.7 | -140.3 |
| COCC(N)CP(C)C + C (methane) ⇌ CCP(C)C + COCCN | exchange of groups with methane | 27.8 | 17.5 |